Heats of reaction, computed (gas phase, 298.15 K, ±2 to 5 kJ/mol)

{"reaction": "C#CCCC(=O)OC(C)COC + O (water) -> C#CCCC(=O)O + COCC(C)O", "reaction_enthalpy_kj_per_mol": 7, "delta_g_kj_per_mol": -2}
{"reaction": "C#CCCC(=O)OC(C)COC + ClCl (chlorine) -> C#CCCC(=O)OC(C)C(Cl)OC + Cl (hydrogen chloride)", "reaction_enthalpy_kj_per_mol": -141, "delta_g_kj_per_mol": -139}
{"reaction": "C#CCCC(=O)OC(C)COC + C (methane) -> C#CCCC(=O)OCCOC + CC (ethane)", "reaction_enthalpy_kj_per_mol": 30, "delta_g_kj_per_mol": 23}
{"reaction": "C#CCCC(=O)OC(C)COC + [H][H] (hydrogen) -> C=CCCC(=O)OC(C)COC", "reaction_enthalpy_kj_per_mol": -167, "delta_g_kj_per_mol": -132}
{"reaction": "C#CCCC(=O)OC(C)COC + C (methane) -> C#CCCC + COCC(C)OC=O", "reaction_enthalpy_kj_per_mol": 40, "delta_g_kj_per_mol": 29}
{"reaction": "C#CCCC(=O)OC(C)COC + ClCl (chlorine) -> C#CCCC(=O)OC(C)(Cl)COC + Cl (hydrogen chloride)", "reaction_enthalpy_kj_per_mol": -119, "delta_g_kj_per_mol": -114}
{"reaction": "CC(C)c1c(C(O)C(C)O)c(OC(F)(F)F)cc2ccccc12 + C (methane) -> CC (ethane) + CC(C)c1c(C(O)CO)c(OC(F)(F)F)cc2ccccc12", "reaction_enthalpy_kj_per_mol": 30, "delta_g_kj_per_mol": 26}
{"reaction": "CC(C)c1c(C(O)C(C)O)c(OC(F)(F)F)cc2ccccc12 + C (methane) -> CCC (propane) + Cc1c(C(O)C(C)O)c(OC(F)(F)F)cc2ccccc12", "reaction_enthalpy_kj_per_mol": -3, "delta_g_kj_per_mol": -12}
{"reaction": "CC(C)c1c(C(O)C(C)O)c(OC(F)(F)F)cc2ccccc12 + ClCl (chlorine) -> CC(C)c1c(C(O)(Cl)C(C)O)c(OC(F)(F)F)cc2ccccc12 + Cl (hydrogen chloride)", "reaction_enthalpy_kj_per_mol": -102, "delta_g_kj_per_mol": -94}
{"reaction": "CC(C)c1c(C(O)C(C)O)c(OC(F)(F)F)cc2ccccc12 + ClCl (chlorine) -> CC(C)c1c(C(O)C(C)O)c(OC(F)(F)F)c(Cl)c2ccccc12 + Cl (hydrogen chloride)", "reaction_enthalpy_kj_per_mol": -94, "delta_g_kj_per_mol": -90}
{"reaction": "CC(C)c1c(C(O)C(C)O)c(OC(F)(F)F)cc2ccccc12 + ClCl (chlorine) -> CC(CCl)c1c(C(O)C(C)O)c(OC(F)(F)F)cc2ccccc12 + Cl (hydrogen chloride)", "reaction_enthalpy_kj_per_mol": -122, "delta_g_kj_per_mol": -120}
{"reaction": "CC(C)c1c(C(O)C(C)O)c(OC(F)(F)F)cc2ccccc12 -> CC(=O)C(O)c1c(OC(F)(F)F)cc2ccccc2c1C(C)C + [H][H] (hydrogen)", "reaction_enthalpy_kj_per_mol": 54, "delta_g_kj_per_mol": 17}
{"reaction": "CC(C)c1c(C(O)C(C)O)c(OC(F)(F)F)cc2ccccc12 -> CC(O)C(=O)c1c(OC(F)(F)F)cc2ccccc2c1C(C)C + [H][H] (hydrogen)", "reaction_enthalpy_kj_per_mol": 57, "delta_g_kj_per_mol": 19}
{"reaction": "CC(C)c1c(C(O)C(C)O)c(OC(F)(F)F)cc2ccccc12 + O[N+](=O)[O-] (nitric acid) -> CC(C)c1c(C(O)C(C)O)c(OC(F)(F)F)cc2cccc([N+](=O)[O-])c12 + O (water)", "reaction_enthalpy_kj_per_mol": -87, "delta_g_kj_per_mol": -77}
{"reaction": "O=C1CCCC1Br -> O=C1C=CCC1 + Br (hydrogen bromide)", "reaction_enthalpy_kj_per_mol": 43, "delta_g_kj_per_mol": -3}
{"reaction": "O=C1CCCC1Br + Cl (hydrogen chloride) -> O=C1CCCC1Cl + Br (hydrogen bromide)", "reaction_enthalpy_kj_per_mol": 11, "delta_g_kj_per_mol": 11}
{"reaction": "O=C1CCCC1Br + O (water) -> OC1(O)CCCC1Br", "reaction_enthalpy_kj_per_mol": -26, "delta_g_kj_per_mol": 22}
{"reaction": "O=C1CCCC1Br + CN (methylamine) -> CN=C1CCCC1Br + O (water)", "reaction_enthalpy_kj_per_mol": -10, "delta_g_kj_per_mol": -7}
{"reaction": "O=C1CCCC1Br + NO (hydroxylamine) -> ON=C1CCCC1Br + O (water)", "reaction_enthalpy_kj_per_mol": -50, "delta_g_kj_per_mol": -43}
{"reaction": "O=C1CCCC1Br + [H][H] (hydrogen) -> OC1CCCC1Br", "reaction_enthalpy_kj_per_mol": -65, "delta_g_kj_per_mol": -29}
{"reaction": "O=C1CCCC1Br + C#N (hydrogen cyanide) -> N#CC1(O)CCCC1Br", "reaction_enthalpy_kj_per_mol": -48, "delta_g_kj_per_mol": -2}
{"reaction": "O=C1CCCC1Br + ClCl (chlorine) -> O=C1CC(Cl)CC1Br + Cl (hydrogen chloride)", "reaction_enthalpy_kj_per_mol": -122, "delta_g_kj_per_mol": -120}
{"reaction": "CN(C)c1ccc(C(=O)O)nc1 + ClCl (chlorine) -> CN(C)c1cnc(C(=O)O)cc1Cl + Cl (hydrogen chloride)", "reaction_enthalpy_kj_per_mol": -107, "delta_g_kj_per_mol": -102}
{"reaction": "CN(C)c1ccc(C(=O)O)nc1 + O[N+](=O)[O-] (nitric acid) -> CN(C)c1cnc(C(=O)O)cc1[N+](=O)[O-] + O (water)", "reaction_enthalpy_kj_per_mol": -91, "delta_g_kj_per_mol": -83}
{"reaction": "CN(C)c1ccc(C(=O)O)nc1 + CO (methanol) -> COC(=O)c1ccc(N(C)C)cn1 + O (water)", "reaction_enthalpy_kj_per_mol": -5, "delta_g_kj_per_mol": -1}
{"reaction": "CN(C)c1ccc(C(=O)O)nc1 -> CN(C)c1cccnc1 (3-dimethylaminopyridine) + O=C=O (carbon dioxide)", "reaction_enthalpy_kj_per_mol": -3, "delta_g_kj_per_mol": -49}
{"reaction": "CN(C)c1ccc(C(=O)O)nc1 + O[N+](=O)[O-] (nitric acid) -> CN(C)c1cnc(C(=O)O)c([N+](=O)[O-])c1 + O (water)", "reaction_enthalpy_kj_per_mol": -86, "delta_g_kj_per_mol": -81}
{"reaction": "CN(C)c1ccc(C(=O)O)nc1 + ClCl (chlorine) -> CN(CCl)c1ccc(C(=O)O)nc1 + Cl (hydrogen chloride)", "reaction_enthalpy_kj_per_mol": -133, "delta_g_kj_per_mol": -129}
{"reaction": "CN(C)c1ccc(C(=O)O)nc1 + ClCl (chlorine) -> CN(C)c1ccc(C(=O)O)nc1Cl + Cl (hydrogen chloride)", "reaction_enthalpy_kj_per_mol": -114, "delta_g_kj_per_mol": -109}
{"reaction": "COC(=O)c1cccc(CCN(C)C)c1 + C (methane) -> COC=O (methyl formate) + Cc1cccc(CCN(C)C)c1", "reaction_enthalpy_kj_per_mol": 42, "delta_g_kj_per_mol": 29}
{"reaction": "COC(=O)c1cccc(CCN(C)C)c1 + ClCl (chlorine) -> COC(=O)c1cc(Cl)cc(CCN(C)C)c1 + Cl (hydrogen chloride)", "reaction_enthalpy_kj_per_mol": -122, "delta_g_kj_per_mol": -119}
{"reaction": "COC(=O)c1cccc(CCN(C)C)c1 + O[N+](=O)[O-] (nitric acid) -> COC(=O)c1ccc([N+](=O)[O-])c(CCN(C)C)c1 + O (water)", "reaction_enthalpy_kj_per_mol": -122, "delta_g_kj_per_mol": -112}
{"reaction": "COC(=O)c1cccc(CCN(C)C)c1 + C (methane) -> CCc1cccc(C(=O)OC)c1 + CN(C)C (trimethylamine)", "reaction_enthalpy_kj_per_mol": 15, "delta_g_kj_per_mol": 8}
{"reaction": "COC(=O)c1cccc(CCN(C)C)c1 + ClCl (chlorine) -> COC(=O)c1cccc(CCN(C)CCl)c1 + Cl (hydrogen chloride)", "reaction_enthalpy_kj_per_mol": -145, "delta_g_kj_per_mol": -142}
{"reaction": "COC(=O)c1cccc(CCN(C)C)c1 + O[N+](=O)[O-] (nitric acid) -> COC(=O)c1cc(CCN(C)C)cc([N+](=O)[O-])c1 + O (water)", "reaction_enthalpy_kj_per_mol": -126, "delta_g_kj_per_mol": -119}
{"reaction": "COC(=O)c1cccc(CCN(C)C)c1 + ClCl (chlorine) -> COC(=O)c1ccc(Cl)c(CCN(C)C)c1 + Cl (hydrogen chloride)", "reaction_enthalpy_kj_per_mol": -125, "delta_g_kj_per_mol": -122}
{"reaction": "COC(=O)c1cccc(CCN(C)C)c1 + O (water) -> CN(C)CCc1cccc(C(=O)O)c1 + CO (methanol)", "reaction_enthalpy_kj_per_mol": 20, "delta_g_kj_per_mol": 15}
{"reaction": "N#Cc1ccc(C=CC=O)cc1 + O[N+](=O)[O-] (nitric acid) -> N#Cc1ccc(C=CC=O)c([N+](=O)[O-])c1 + O (water)", "reaction_enthalpy_kj_per_mol": -97, "delta_g_kj_per_mol": -91}
{"reaction": "N#Cc1ccc(C=CC=O)cc1 + ClCl (chlorine) -> N#Cc1ccc(C=CC=O)c(Cl)c1 + Cl (hydrogen chloride)", "reaction_enthalpy_kj_per_mol": -114, "delta_g_kj_per_mol": -111}
{"reaction": "N#Cc1ccc(C=CC=O)cc1 + O (water) -> NC(=O)c1ccc(C=CC=O)cc1", "reaction_enthalpy_kj_per_mol": -76, "delta_g_kj_per_mol": -28}
{"reaction": "N#Cc1ccc(C=CC=O)cc1 + [H][H] (hydrogen) -> N#Cc1ccc(CCC=O)cc1", "reaction_enthalpy_kj_per_mol": -103, "delta_g_kj_per_mol": -66}
{"reaction": "N#Cc1ccc(C=CC=O)cc1 + C=CC=C (1,3-butadiene) -> N#Cc1ccc(C2CC=CCC2C=O)cc1", "reaction_enthalpy_kj_per_mol": -142, "delta_g_kj_per_mol": -81}
{"reaction": "N#Cc1ccc(C=CC=O)cc1 + O (water) -> N#Cc1ccc(CC(O)C=O)cc1", "reaction_enthalpy_kj_per_mol": -27, "delta_g_kj_per_mol": 23}
{"reaction": "N#Cc1ccc(C=CC=O)cc1 + O[N+](=O)[O-] (nitric acid) -> N#Cc1ccc(C=CC=O)cc1[N+](=O)[O-] + O (water)", "reaction_enthalpy_kj_per_mol": -94, "delta_g_kj_per_mol": -88}
{"reaction": "N#Cc1ccc(C=CC=O)cc1 + O (water) -> N#Cc1ccc(C=CC(O)O)cc1", "reaction_enthalpy_kj_per_mol": -15, "delta_g_kj_per_mol": 33}